## Computed vibrations (gas phase, harmonic)

### CC(C)(C)CC(=O)Nc1cncnc1C(=O)O, C11H15N3O3

Frequencies (harmonic, cm-1): 18, 36, 42, 66, 109, 129, 150, 179, 228, 239, 262, 274, 286, 292, 309, 322, 362, 393, 403, 434, 439, 449, 537, 555, 593, 652, 665, 718, 747, 763, 777, 801, 826, 836, 870, 927, 933, 943, 954, 954, 966, 989, 1004, 1056, 1066, 1134, 1142, 1168, 1193, 1235, 1246, 1270, 1280, 1315, 1322, 1343, 1355, 1404, 1406, 1410, 1435, 1453, 1474, 1485, 1488, 1491, 1492, 1513, 1516, 1522, 1552, 1606, 1631, 1759, 1804, 3022, 3026, 3033, 3043, 3098, 3102, 3103, 3105, 3108, 3109, 3126, 3210, 3250, 3496, 3569
Zero-point energy: 684 kJ/mol
Entropy at 298.15 K (vibrations below 60 cm^-1 counted as 60): 535.7 J/(mol K)
Rotational constants (GHz): 0.819, 0.284, 0.227

### C=C(CO/C=C/c1ccco1)OC, C10H12O3

Frequencies (harmonic, cm-1): 23, 41, 57, 108, 121, 140, 197, 260, 270, 285, 340, 374, 415, 437, 501, 549, 603, 607, 682, 735, 739, 793, 807, 829, 834, 871, 890, 899, 941, 950, 958, 1003, 1030, 1056, 1101, 1108, 1184, 1186, 1196, 1228, 1253, 1282, 1296, 1310, 1333, 1360, 1416, 1426, 1430, 1486, 1502, 1503, 1519, 1541, 1611, 1707, 1716, 3027, 3044, 3097, 3108, 3162, 3189, 3209, 3221, 3257, 3269, 3282, 3295
Zero-point energy: 534 kJ/mol
Entropy at 298.15 K (vibrations below 60 cm^-1 counted as 60): 469.2 J/(mol K)
Rotational constants (GHz): 1.679, 0.356, 0.317